Geometry, computed (isolated molecules, Å, at the energy minimum)

CC(C)CN(C)C(=O)C[N+](=O)[O-], C7H14N2O3:

Rotational constants (GHz): 1.530, 0.521, 0.453

26
CC(C)CN(C)C(=O)C[N+](=O)[O-] C7H14N2O3
C -0.25 -1.93 -0.22
H -1.27 0.66 -0.15
H -2.72 -0.93 2.01
H -0.83 -1.75 -1.13
C -0.83 -1.14 0.95
H 0.96 0.87 2.64
H -0.40 2.08 -1.63
N 0.68 0.82 0.59
H -2.43 -2.54 1.36
O 1.30 2.91 -3.14
C -2.30 -1.48 1.17
C 1.27 1.16 -0.58
C -0.69 0.37 0.73
O 1.62 0.82 -3.64
H 0.79 -1.66 -0.41
O 2.46 1.37 -0.70
H -2.89 -1.23 0.28
H -0.28 -1.40 1.86
N 1.16 1.71 -2.96
H 2.36 1.39 1.67
H -1.13 0.90 1.58
C 1.55 0.68 1.75
H -0.29 -3.00 -0.01
H 1.97 -0.33 1.81
C 0.34 1.30 -1.79
H -0.13 0.35 -2.05

Cc1ccc(CC(=O)N(C)CN)cc1, C11H16N2O:

Rotational constants (GHz): 1.287, 0.424, 0.391

30
Cc1ccc(CC(=O)N(C)CN)cc1 C11H16N2O
H -1.59 -2.37 -1.97
N -1.19 -1.85 -0.02
C -3.15 -0.25 -1.87
C 0.94 0.69 -0.46
C 0.78 1.31 1.87
C -1.10 -1.56 -1.43
N -1.70 -0.31 -1.89
H -0.71 -1.14 0.53
H 2.58 -0.79 3.83
C 0.48 0.86 -1.89
H -3.49 0.49 -2.58
C 1.76 0.37 2.22
H -0.05 -1.56 -1.71
H -3.54 0.02 -0.88
C -1.04 0.87 -1.98
H 0.80 1.82 -2.28
H 3.07 -1.14 1.45
C 2.21 0.22 3.65
H 1.39 0.41 4.34
H -2.15 -1.89 0.29
H -3.54 -1.23 -2.14
H 3.01 0.92 3.88
H -0.38 2.20 0.31
H 2.36 -0.86 -0.89
C 2.32 -0.40 1.20
H 0.33 1.91 2.65
C 1.92 -0.24 -0.12
H 0.91 0.08 -2.51
O -1.63 1.93 -2.13
C 0.38 1.47 0.55

Br[C@@H]1CCCS1, C4H7BrS:

Rotational constants (GHz): 3.521, 1.221, 1.054

13
Br[C@@H]1CCCS1 C4H7BrS
C -1.25 -0.83 -0.05
C 0.65 0.61 -0.54
H -0.94 1.13 0.81
H -1.50 -1.24 -1.02
Br 1.71 0.55 2.13
H 1.12 1.59 -0.49
H -1.42 1.16 -0.89
H 0.77 0.21 -1.55
S 0.18 -1.74 0.62
H 2.28 -0.72 0.10
C 1.31 -0.37 0.42
H -2.10 -0.96 0.62
C -0.82 0.63 -0.16